## Computed reaction thermochemistry (gas phase, 298.15 K, machine-learned potential, ±0.8 kcal/mol)

{"reaction": "CSc1ccncc1OC(C)=O + C → CC + CSc1ccncc1OC=O", "type": "exchange of groups with methane", "delta_h_kcal_per_mol": 11.0}
{"reaction": "CSc1ccncc1OC(C)=O + ClCl → CC(=O)Oc1cnccc1SCCl + Cl", "type": "chlorination of a saturated carbon", "delta_h_kcal_per_mol": -26.9}
{"reaction": "CSc1ccncc1OC(C)=O + ClCl → CSc1ccncc1OC(=O)CCl + Cl", "type": "chlorination of a saturated carbon", "delta_h_kcal_per_mol": -22.7}
{"reaction": "CSc1ccncc1OC(C)=O + OO → CC(=O)Oc1cnccc1S(C)=O + O", "type": "oxidation of the sulfur atom with hydrogen peroxide", "delta_h_kcal_per_mol": -49.2}